**Effects of one substituent, calculated (gas phase, 298.15 K, machine-learned potential, ±0.02 eV)**

**Bond dissociation enthalpy**

{"substituent": "methylthio", "molecule": "methylthiobenzene, CSc1ccccc1", "product": "CSc1cc[c]cc1 + [H]", "bond_dissociation_enthalpy_ev": 4.877}
{"substituent": "bromo", "molecule": "bromobenzene, Brc1ccccc1", "product": "Brc1cc[c]cc1 + [H]", "bond_dissociation_enthalpy_ev": 4.915}
{"substituent": "carbamoyl", "molecule": "carbamoylbenzene, NC(=O)c1ccccc1", "product": "NC(=O)c1cc[c]cc1 + [H]", "bond_dissociation_enthalpy_ev": 4.895}
{"substituent": "carboxy", "molecule": "benzoic acid, O=C(O)c1ccccc1", "product": "O=C(O)c1cc[c]cc1 + [H]", "bond_dissociation_enthalpy_ev": 4.892}
{"substituent": "methylsulfonyl", "molecule": "methylsulfonylbenzene, CS(=O)(=O)c1ccccc1", "product": "CS(=O)(=O)c1cc[c]cc1 + [H]", "bond_dissociation_enthalpy_ev": 4.902}
{"substituent": "methoxy", "molecule": "anisole, COc1ccccc1", "product": "COc1cc[c]cc1 + [H]", "bond_dissociation_enthalpy_ev": 4.929}
{"substituent": "ethyl", "molecule": "ethylbenzene, CCc1ccccc1", "product": "CCc1cc[c]cc1 + [H]", "bond_dissociation_enthalpy_ev": 4.895}
{"substituent": "trifluoromethyl", "molecule": "trifluoromethylbenzene, FC(F)(F)c1ccccc1", "product": "FC(F)(F)c1cc[c]cc1 + [H]", "bond_dissociation_enthalpy_ev": 4.904}
{"substituent": "acetoxy", "molecule": "phenyl acetate, CC(=O)Oc1ccccc1", "product": "CC(=O)Oc1cc[c]cc1 + [H]", "bond_dissociation_enthalpy_ev": 4.917}
{"substituent": "isopropyl", "molecule": "isopropylbenzene, CC(C)c1ccccc1", "product": "CC(C)c1cc[c]cc1 + [H]", "bond_dissociation_enthalpy_ev": 4.895}
{"substituent": "fluoro", "molecule": "fluorobenzene, Fc1ccccc1", "product": "Fc1cc[c]cc1 + [H]", "bond_dissociation_enthalpy_ev": 4.929}
{"substituent": "methoxycarbonyl", "molecule": "methoxycarbonylbenzene, COC(=O)c1ccccc1", "product": "COC(=O)c1cc[c]cc1 + [H]", "bond_dissociation_enthalpy_ev": 4.891}
{"substituent": "cyclopropyl", "molecule": "cyclopropylbenzene, c1ccc(C2CC2)cc1", "product": "[c]1ccc(C2CC2)cc1 + [H]", "bond_dissociation_enthalpy_ev": 4.902}
{"substituent": "formyl", "molecule": "benzaldehyde, O=Cc1ccccc1", "product": "O=Cc1cc[c]cc1 + [H]", "bond_dissociation_enthalpy_ev": 4.893}
{"substituent": "nitro", "molecule": "nitrobenzene, O=[N+]([O-])c1ccccc1", "product": "O=[N+]([O-])c1cc[c]cc1 + [H]", "bond_dissociation_enthalpy_ev": 4.916}
{"substituent": "amino", "molecule": "aniline, Nc1ccccc1", "product": "Nc1cc[c]cc1 + [H]", "bond_dissociation_enthalpy_ev": 4.928}
{"substituent": "cyano", "molecule": "benzonitrile, N#Cc1ccccc1", "product": "N#Cc1cc[c]cc1 + [H]", "bond_dissociation_enthalpy_ev": 4.907}
{"substituent": "acetamido", "molecule": "acetamidobenzene, CC(=O)Nc1ccccc1", "product": "CC(=O)Nc1cc[c]cc1 + [H]", "bond_dissociation_enthalpy_ev": 4.918}
{"substituent": "aminomethyl", "molecule": "aminomethylbenzene, NCc1ccccc1", "product": "NCc1cc[c]cc1 + [H]", "bond_dissociation_enthalpy_ev": 4.890}
{"substituent": "H", "molecule": "benzene, c1ccccc1", "product": "[c]1ccccc1 + [H]", "bond_dissociation_enthalpy_ev": 4.882}
{"substituent": "hydroxy", "molecule": "phenol, Oc1ccccc1", "product": "Oc1cc[c]cc1 + [H]", "bond_dissociation_enthalpy_ev": 4.931}
{"substituent": "hydroxymethyl", "molecule": "benzyl alcohol, OCc1ccccc1", "product": "OCc1cc[c]cc1 + [H]", "bond_dissociation_enthalpy_ev": 4.894}
{"substituent": "benzyl", "molecule": "benzylbenzene, c1ccc(Cc2ccccc2)cc1", "product": "[c]1ccc(Cc2ccccc2)cc1 + [H]", "bond_dissociation_enthalpy_ev": 4.894}
{"substituent": "ethynyl", "molecule": "ethynylbenzene, C#Cc1ccccc1", "product": "C#Cc1cc[c]cc1 + [H]", "bond_dissociation_enthalpy_ev": 4.898}
{"substituent": "dimethylamino", "molecule": "dimethylaminobenzene, CN(C)c1ccccc1", "product": "CN(C)c1cc[c]cc1 + [H]", "bond_dissociation_enthalpy_ev": 4.931}
{"substituent": "phenyl", "molecule": "biphenyl, c1ccc(-c2ccccc2)cc1", "product": "[c]1ccc(-c2ccccc2)cc1 + [H]", "bond_dissociation_enthalpy_ev": 4.899}
{"substituent": "chloro", "molecule": "chlorobenzene, Clc1ccccc1", "product": "Clc1cc[c]cc1 + [H]", "bond_dissociation_enthalpy_ev": 4.918}
{"substituent": "vinyl", "molecule": "styrene, C=Cc1ccccc1", "product": "C=Cc1cc[c]cc1 + [H]", "bond_dissociation_enthalpy_ev": 4.899}
{"substituent": "methyl", "molecule": "toluene, Cc1ccccc1", "product": "Cc1cc[c]cc1 + [H]", "bond_dissociation_enthalpy_ev": 4.896}
{"substituent": "mercapto", "molecule": "thiophenol, Sc1ccccc1", "product": "Sc1cc[c]cc1 + [H]", "bond_dissociation_enthalpy_ev": 4.917}
{"substituent": "acetyl", "molecule": "acetophenone, CC(=O)c1ccccc1", "product": "CC(=O)c1cc[c]cc1 + [H]", "bond_dissociation_enthalpy_ev": 4.892}
{"substituent": "tert-butyl", "molecule": "tert-butylbenzene, CC(C)(C)c1ccccc1", "product": "CC(C)(C)c1cc[c]cc1 + [H]", "bond_dissociation_enthalpy_ev": 4.898}

{"substituent": "fluoro", "molecule": "C=CC(F)NC(=O)c1ccccc1", "product": "C=CC(F)[N]C(=O)c1ccccc1 + [H]", "bond_dissociation_enthalpy_ev": 4.693}
{"substituent": "methoxy", "molecule": "C=CC(NC(=O)c1ccccc1)OC", "product": "C=CC([N]C(=O)c1ccccc1)OC + [H]", "bond_dissociation_enthalpy_ev": 4.800}
{"substituent": "phenyl", "molecule": "C=CC(NC(=O)c1ccccc1)c1ccccc1", "product": "C=CC([N]C(=O)c1ccccc1)c1ccccc1 + [H]", "bond_dissociation_enthalpy_ev": 4.569}
{"substituent": "hydroxymethyl", "molecule": "C=CC(CO)NC(=O)c1ccccc1", "product": "C=CC(CO)[N]C(=O)c1ccccc1 + [H]", "bond_dissociation_enthalpy_ev": 4.597}
{"substituent": "aminomethyl", "molecule": "C=CC(CN)NC(=O)c1ccccc1", "product": "C=CC(CN)[N]C(=O)c1ccccc1 + [H]", "bond_dissociation_enthalpy_ev": 4.629}
{"substituent": "isopropyl", "molecule": "C=CC(NC(=O)c1ccccc1)C(C)C", "product": "C=CC([N]C(=O)c1ccccc1)C(C)C + [H]", "bond_dissociation_enthalpy_ev": 4.618}
{"substituent": "vinyl", "molecule": "C=CC(C=C)NC(=O)c1ccccc1", "product": "C=CC(C=C)[N]C(=O)c1ccccc1 + [H]", "bond_dissociation_enthalpy_ev": 4.612}
{"substituent": "formyl", "molecule": "C=CC(C=O)NC(=O)c1ccccc1", "product": "C=CC(C=O)[N]C(=O)c1ccccc1 + [H]", "bond_dissociation_enthalpy_ev": 4.690}
{"substituent": "dimethylamino", "molecule": "C=CC(NC(=O)c1ccccc1)N(C)C", "product": "C=CC([N]C(=O)c1ccccc1)N(C)C + [H]", "bond_dissociation_enthalpy_ev": 4.604}
{"substituent": "cyano", "molecule": "C=CC(C#N)NC(=O)c1ccccc1", "product": "C=CC(C#N)[N]C(=O)c1ccccc1 + [H]", "bond_dissociation_enthalpy_ev": 4.662}
{"substituent": "chloro", "molecule": "C=CC(Cl)NC(=O)c1ccccc1", "product": "C=CC(Cl)[N]C(=O)c1ccccc1 + [H]", "bond_dissociation_enthalpy_ev": 4.668}
{"substituent": "acetoxy", "molecule": "C=CC(NC(=O)c1ccccc1)OC(C)=O", "product": "C=CC([N]C(=O)c1ccccc1)OC(C)=O + [H]", "bond_dissociation_enthalpy_ev": 4.731}
{"substituent": "amino", "molecule": "C=CC(N)NC(=O)c1ccccc1", "product": "C=CC(N)[N]C(=O)c1ccccc1 + [H]", "bond_dissociation_enthalpy_ev": 4.619}
{"substituent": "mercapto", "molecule": "C=CC(S)NC(=O)c1ccccc1", "product": "C=CC(S)[N]C(=O)c1ccccc1 + [H]", "bond_dissociation_enthalpy_ev": 4.559}
{"substituent": "trifluoromethyl", "molecule": "C=CC(NC(=O)c1ccccc1)C(F)(F)F", "product": "C=CC([N]C(=O)c1ccccc1)C(F)(F)F + [H]", "bond_dissociation_enthalpy_ev": 4.674}
{"substituent": "methoxycarbonyl", "molecule": "C=CC(NC(=O)c1ccccc1)C(=O)OC", "product": "C=CC([N]C(=O)c1ccccc1)C(=O)OC + [H]", "bond_dissociation_enthalpy_ev": 4.696}
{"substituent": "cyclopropyl", "molecule": "C=CC(NC(=O)c1ccccc1)C1CC1", "product": "C=CC([N]C(=O)c1ccccc1)C1CC1 + [H]", "bond_dissociation_enthalpy_ev": 4.588}
{"substituent": "nitro", "molecule": "C=CC(NC(=O)c1ccccc1)[N+](=O)[O-]", "product": "C=CC([N]C(=O)c1ccccc1)[N+](=O)[O-] + [H]", "bond_dissociation_enthalpy_ev": 4.777}
{"substituent": "ethynyl", "molecule": "C#CC(C=C)NC(=O)c1ccccc1", "product": "C#CC(C=C)[N]C(=O)c1ccccc1 + [H]", "bond_dissociation_enthalpy_ev": 4.659}
{"substituent": "methyl", "molecule": "C=CC(C)NC(=O)c1ccccc1", "product": "C=CC(C)[N]C(=O)c1ccccc1 + [H]", "bond_dissociation_enthalpy_ev": 4.602}
{"substituent": "H", "molecule": "C=CCNC(=O)c1ccccc1", "product": "C=CC[N]C(=O)c1ccccc1 + [H]", "bond_dissociation_enthalpy_ev": 4.626}
{"substituent": "acetyl", "molecule": "C=CC(NC(=O)c1ccccc1)C(C)=O", "product": "C=CC([N]C(=O)c1ccccc1)C(C)=O + [H]", "bond_dissociation_enthalpy_ev": 4.591}
{"substituent": "hydroxy", "molecule": "C=CC(O)NC(=O)c1ccccc1", "product": "C=CC(O)[N]C(=O)c1ccccc1 + [H]", "bond_dissociation_enthalpy_ev": 4.695}
{"substituent": "carbamoyl", "molecule": "C=CC(NC(=O)c1ccccc1)C(N)=O", "product": "C=CC([N]C(=O)c1ccccc1)C(N)=O + [H]", "bond_dissociation_enthalpy_ev": 4.627}
{"substituent": "tert-butyl", "molecule": "C=CC(NC(=O)c1ccccc1)C(C)(C)C", "product": "C=CC([N]C(=O)c1ccccc1)C(C)(C)C + [H]", "bond_dissociation_enthalpy_ev": 4.558}
{"substituent": "methylsulfonyl", "molecule": "C=CC(NC(=O)c1ccccc1)S(C)(=O)=O", "product": "C=CC([N]C(=O)c1ccccc1)S(C)(=O)=O + [H]", "bond_dissociation_enthalpy_ev": 4.734}
{"substituent": "ethyl", "molecule": "C=CC(CC)NC(=O)c1ccccc1", "product": "C=CC(CC)[N]C(=O)c1ccccc1 + [H]", "bond_dissociation_enthalpy_ev": 4.586}
{"substituent": "bromo", "molecule": "C=CC(Br)NC(=O)c1ccccc1", "product": "C=CC(Br)[N]C(=O)c1ccccc1 + [H]", "bond_dissociation_enthalpy_ev": 4.596}
{"substituent": "methylthio", "molecule": "C=CC(NC(=O)c1ccccc1)SC", "product": "C=CC([N]C(=O)c1ccccc1)SC + [H]", "bond_dissociation_enthalpy_ev": 4.531}
{"substituent": "carboxy", "molecule": "C=CC(NC(=O)c1ccccc1)C(=O)O", "product": "C=CC([N]C(=O)c1ccccc1)C(=O)O + [H]", "bond_dissociation_enthalpy_ev": 4.701}
{"substituent": "acetamido", "molecule": "C=CC(NC(C)=O)NC(=O)c1ccccc1", "product": "C=CC([N]C(=O)c1ccccc1)NC(C)=O + [H]", "bond_dissociation_enthalpy_ev": 4.684}

**Deprotonation enthalpy**

{"substituent": "acetyl", "molecule": "CCN(C)C(=O)CC(C)=O", "product": "CCN(C)C(=O)[CH-]C(C)=O", "deprotonation_enthalpy_ev": 15.127}
{"substituent": "methylthio", "molecule": "CCN(C)C(=O)CSC", "product": "CCN(C)C(=O)[CH-]SC", "deprotonation_enthalpy_ev": 15.810}
{"substituent": "aminomethyl", "molecule": "CCN(C)C(=O)CCN", "product": "CCN(C)C(=O)[CH-]CN", "deprotonation_enthalpy_ev": 16.100}
{"substituent": "carbamoyl", "molecule": "CCN(C)C(=O)CC(N)=O", "product": "CCN(C)C(=O)[CH-]C(N)=O", "deprotonation_enthalpy_ev": 15.169}
{"substituent": "amino", "molecule": "CCN(C)C(=O)CN", "product": "CCN(C)C(=O)[CH-]N", "deprotonation_enthalpy_ev": 16.254}
{"substituent": "methoxycarbonyl", "molecule": "CCN(C)C(=O)CC(=O)OC", "product": "CCN(C)C(=O)[CH-]C(=O)OC", "deprotonation_enthalpy_ev": 15.262}
{"substituent": "2-hydroxyethyl", "molecule": "CCN(C)C(=O)CCCO", "product": "CCN(C)C(=O)[CH-]CCO", "deprotonation_enthalpy_ev": 15.776}
{"substituent": "ethyl", "molecule": "CCCC(=O)N(C)CC", "product": "CC[CH-]C(=O)N(C)CC", "deprotonation_enthalpy_ev": 16.244}
{"substituent": "acetamido", "molecule": "CCN(C)C(=O)CNC(C)=O", "product": "CCN(C)C(=O)[CH-]NC(C)=O", "deprotonation_enthalpy_ev": 15.750}
{"substituent": "cyclopropyl", "molecule": "CCN(C)C(=O)CC1CC1", "product": "CCN(C)C(=O)[CH-]C1CC1", "deprotonation_enthalpy_ev": 16.172}
{"substituent": "isopropyl", "molecule": "CCN(C)C(=O)CC(C)C", "product": "CCN(C)C(=O)[CH-]C(C)C", "deprotonation_enthalpy_ev": 16.199}
{"substituent": "hydroxymethyl", "molecule": "CCN(C)C(=O)CCO", "product": "CCN(C)C(=O)[CH-]CO", "deprotonation_enthalpy_ev": 15.952}
{"substituent": "phenyl", "molecule": "CCN(C)C(=O)Cc1ccccc1", "product": "CCN(C)C(=O)[CH-]c1ccccc1", "deprotonation_enthalpy_ev": 15.541}
{"substituent": "bromo", "molecule": "CCN(C)C(=O)CBr", "product": "CCN(C)C(=O)[CH-]Br", "deprotonation_enthalpy_ev": 15.872}
{"substituent": "carboxy", "molecule": "CCN(C)C(=O)CC(=O)O", "product": "CCN(C)C(=O)[CH-]C(=O)O", "deprotonation_enthalpy_ev": 14.781}
{"substituent": "ethynyl", "molecule": "C#CCC(=O)N(C)CC", "product": "C#C[CH-]C(=O)N(C)CC", "deprotonation_enthalpy_ev": 15.548}
{"substituent": "fluoro", "molecule": "CCN(C)C(=O)CF", "product": "CCN(C)C(=O)[CH-]F", "deprotonation_enthalpy_ev": 16.238}
{"substituent": "chloro", "molecule": "CCN(C)C(=O)CCl", "product": "CCN(C)C(=O)[CH-]Cl", "deprotonation_enthalpy_ev": 15.902}
{"substituent": "methylsulfonyl", "molecule": "CCN(C)C(=O)CS(C)(=O)=O", "product": "CCN(C)C(=O)[CH-]S(C)(=O)=O", "deprotonation_enthalpy_ev": 15.167}
{"substituent": "trifluoromethyl", "molecule": "CCN(C)C(=O)CC(F)(F)F", "product": "CCN(C)C(=O)[CH-]C(F)(F)F", "deprotonation_enthalpy_ev": 15.453}
{"substituent": "benzyl", "molecule": "CCN(C)C(=O)CCc1ccccc1", "product": "CCN(C)C(=O)[CH-]Cc1ccccc1", "deprotonation_enthalpy_ev": 16.034}
{"substituent": "methyl", "molecule": "CCC(=O)N(C)CC", "product": "C[CH-]C(=O)N(C)CC", "deprotonation_enthalpy_ev": 16.337}
{"substituent": "vinyl", "molecule": "C=CCC(=O)N(C)CC", "product": "C=C[CH-]C(=O)N(C)CC", "deprotonation_enthalpy_ev": 15.601}
{"substituent": "2-thienyl", "molecule": "CCN(C)C(=O)Cc1cccs1", "product": "CCN(C)C(=O)[CH-]c1cccs1", "deprotonation_enthalpy_ev": 15.449}
{"substituent": "nitro", "molecule": "CCN(C)C(=O)C[N+](=O)[O-]", "product": "CCN(C)C(=O)[CH-][N+](=O)[O-]", "deprotonation_enthalpy_ev": 14.761}
{"substituent": "formyl", "molecule": "CCN(C)C(=O)CC=O", "product": "CCN(C)C(=O)[CH-]C=O", "deprotonation_enthalpy_ev": 14.932}
{"substituent": "methoxy", "molecule": "CCN(C)C(=O)COC", "product": "CCN(C)C(=O)[CH-]OC", "deprotonation_enthalpy_ev": 16.266}
{"substituent": "tert-butyl", "molecule": "CCN(C)C(=O)CC(C)(C)C", "product": "CCN(C)C(=O)[CH-]C(C)(C)C", "deprotonation_enthalpy_ev": 16.114}
{"substituent": "mercapto", "molecule": "CCN(C)C(=O)CS", "product": "CCN(C)C(=O)[CH-]S", "deprotonation_enthalpy_ev": 15.816}
{"substituent": "acetoxy", "molecule": "CCN(C)C(=O)COC(C)=O", "product": "CCN(C)C(=O)[CH-]OC(C)=O", "deprotonation_enthalpy_ev": 16.025}
{"substituent": "cyano", "molecule": "CCN(C)C(=O)CC#N", "product": "CCN(C)C(=O)[CH-]C#N", "deprotonation_enthalpy_ev": 15.034}
{"substituent": "hydroxy", "molecule": "CCN(C)C(=O)CO", "product": "CCN(C)C(=O)[CH-]O", "deprotonation_enthalpy_ev": 16.216}
{"substituent": "dimethylamino", "molecule": "CCN(C)C(=O)CN(C)C", "product": "CCN(C)C(=O)[CH-]N(C)C", "deprotonation_enthalpy_ev": 16.232}
{"substituent": "H", "molecule": "CCN(C)C(C)=O", "product": "[CH2-]C(=O)N(C)CC", "deprotonation_enthalpy_ev": 16.329}